## Proton affinities (calculated, isolated molecules, 298.15 K, ±2 kJ/mol)

### CC(=O)OCCBr

{"ion_formed": "CC(=[OH+])OCCBr", "atom": "O", "proton_affinity_kj_per_mol": 821.9}
{"ion_formed": "CC(=O)[OH+]CCBr", "atom": "O", "proton_affinity_kj_per_mol": 757.4}

### CC(=O)OCCC(F)(F)F

{"ion_formed": "CC(=[OH+])OCCC(F)(F)F", "atom": "O", "proton_affinity_kj_per_mol": 816.1}
{"ion_formed": "CC(=O)[OH+]CCC(F)(F)F", "atom": "O", "proton_affinity_kj_per_mol": 743.7}

### CC(=O)OCCOC(C)=O

{"ion_formed": "CC(=O)OCCOC(C)=[OH+]", "atom": "O", "proton_affinity_kj_per_mol": 870.9}